Reaction enthalpies from bond strengths, computed (isolated molecules, 298.15 K, bond dissociation enthalpies in kJ/mol, ±2 kJ/mol)

N#CCC(=O)CC(O)C(N)=O + water, O -> N#CCO + NC(=O)C(O)CC=O
Broken: C-C in N#CCC(=O)CC(O)C(N)=O 321, O-H in water, O 496
Formed: C-O in N#CCO 348, C-H in NC(=O)C(O)CC=O 380
ΔH = 817 - 728 = 89 kJ/mol

N#CC1C=CC=CC=C1 + hydrogen sulfide, S -> SC1C=CC=CC=C1 + hydrogen cyanide, C#N
Broken: C-C in N#CC1C=CC=CC=C1 390, S-H in hydrogen sulfide, S 380
Formed: C-S in SC1C=CC=CC=C1 202, C-H in hydrogen cyanide, C#N 528
ΔH = 770 - 730 = 40 kJ/mol

ClCc1cccc(Oc2ccccc2)c1 + methane, C -> anisole, COc1ccccc1 + chloromethylbenzene, ClCc1ccccc1
Broken: O-C in ClCc1cccc(Oc2ccccc2)c1 340, C-H in methane, C 438
Formed: O-C in anisole, COc1ccccc1 272, C-H in chloromethylbenzene, ClCc1ccccc1 472
ΔH = 778 - 744 = 34 kJ/mol